## Geometry and vibrations (computed, isolated molecules, Å, at the energy minimum)

### CN(C)[C@@H]1CCC[C@@H]2CC[C@H]2C[C@@H]1CCO, C14H27NO

43
C14H27NO
H 2.04 -3.53 -1.46
H 1.08 1.24 -3.07
H -3.15 3.07 1.74
H 3.01 -2.46 -0.45
H 1.74 -3.47 0.28
H -2.48 2.86 -0.66
H -0.38 2.07 -1.24
C 1.06 -0.79 0.23
H 0.56 -2.15 1.78
H -0.97 -1.56 -1.32
H 2.99 0.76 -0.74
C -2.84 1.93 -0.19
C -1.52 1.51 1.47
H -0.65 0.45 -1.82
N 1.07 -1.79 -0.85
H 2.09 -0.79 0.62
H 1.76 -1.02 -2.30
C 0.87 0.66 -0.27
C -1.25 0.57 2.62
H -1.30 1.14 3.55
H 0.92 0.50 2.56
O 2.22 -0.49 -2.99
H 2.82 1.44 -3.11
H -2.06 -0.17 2.67
C 2.02 0.87 -2.64
H 0.17 -0.75 3.52
C -0.23 -2.35 -1.20
H -0.14 -2.87 -2.16
C -1.67 0.95 0.02
C -2.95 2.08 1.34
H -2.07 -0.07 0.08
C -0.47 1.03 -0.91
C 2.01 -2.87 -0.60
C 0.08 -0.20 2.58
C 0.17 -1.20 1.41
H 2.09 2.23 -1.04
H -0.60 -3.06 -0.46
H -3.68 1.38 1.75
H -3.71 1.58 -0.74
C 2.05 1.15 -1.15
H 0.94 1.26 0.63
H -0.80 2.33 1.46
H -0.84 -1.41 1.06

Frequencies (harmonic, cm-1): 37, 63, 81, 114, 145, 156, 188, 191, 218, 221, 240, 255, 268, 299, 299, 330, 348, 381, 404, 432, 456, 461, 487, 520, 578, 621, 637, 715, 770, 811, 813, 827, 849, 866, 880, 913, 943, 947, 957, 982, 989, 1015, 1038, 1049, 1056, 1066, 1073, 1097, 1113, 1121, 1122, 1137, 1143, 1149, 1171, 1175, 1201, 1211, 1222, 1240, 1249, 1259, 1265, 1272, 1277, 1283, 1290, 1304, 1314, 1319, 1338, 1355, 1367, 1374, 1382, 1386, 1393, 1408, 1410, 1415, 1431, 1444, 1471, 1476, 1485, 1489, 1492, 1497, 1502, 1506, 1508, 1511, 1517, 1527, 1529, 1546, 2973, 2983, 2990, 3002, 3008, 3009, 3014, 3018, 3027, 3036, 3039, 3045, 3052, 3054, 3056, 3058, 3064, 3067, 3073, 3080, 3082, 3102, 3109, 3122, 3126, 3150, 3396
Zero-point energy: 250.8 kcal/mol
Entropy at 298.15 K (vibrations below 60 cm^-1 counted as 60): 525.9 J/(mol K)
Rotational constants (GHz): 0.762, 0.382, 0.317

### CN(C)[C@@H]1CCC[C@@H]2CC[C@H]2C[C@H]1CCO, C14H27NO

43
C14H27NO
H 0.46 3.35 -1.03
H -0.74 2.23 1.20
C 0.18 1.85 1.66
H 0.70 2.71 2.09
C 1.06 1.22 0.57
H 1.62 -1.08 -0.59
C -0.17 0.89 2.79
C -0.29 -1.72 0.13
H -0.85 0.53 -2.80
H -1.35 -1.56 -0.11
C 0.35 -1.42 -2.26
H 1.99 1.80 -3.32
H -1.08 2.67 -1.58
H -2.23 -1.34 3.92
H -0.09 -2.77 -0.08
H -1.06 -1.85 -3.80
C -0.02 2.73 -1.80
H 2.53 2.13 -1.67
H -1.81 -2.87 1.99
H 2.39 0.47 -2.24
H 0.75 0.60 3.30
C -1.07 -1.39 -2.81
H -1.80 -0.12 1.80
N 0.54 1.39 -1.88
C -0.89 -0.37 2.37
H 0.92 -1.51 1.92
H 1.00 -0.90 -2.96
H -1.75 -1.98 -2.19
H -0.37 -3.39 2.89
C -1.23 -1.38 3.49
H 0.67 -2.47 -2.26
C 0.56 -0.89 -0.83
C -0.14 -1.52 1.63
H -0.77 0.74 -0.46
H 1.75 1.98 0.20
H -0.50 -1.32 4.29
C -0.92 -2.52 2.51
H -0.78 1.41 3.53
O -1.60 -0.08 -2.91
C 1.94 1.45 -2.29
C 0.30 0.62 -0.64
H 1.70 0.45 1.03
H 0.12 3.23 -2.76

Frequencies (harmonic, cm-1): 37, 66, 72, 128, 144, 157, 182, 196, 210, 242, 247, 252, 265, 279, 304, 323, 353, 373, 400, 422, 434, 461, 490, 519, 576, 604, 642, 709, 755, 793, 820, 833, 849, 867, 877, 915, 929, 954, 960, 977, 987, 1011, 1029, 1037, 1055, 1069, 1075, 1096, 1117, 1122, 1125, 1130, 1139, 1154, 1163, 1168, 1196, 1216, 1229, 1244, 1250, 1252, 1260, 1264, 1269, 1280, 1288, 1304, 1310, 1319, 1336, 1338, 1367, 1372, 1387, 1388, 1394, 1398, 1405, 1414, 1422, 1445, 1470, 1479, 1483, 1485, 1486, 1489, 1495, 1499, 1508, 1510, 1514, 1522, 1528, 1540, 2968, 2981, 2991, 3001, 3002, 3003, 3017, 3020, 3027, 3032, 3035, 3044, 3048, 3050, 3052, 3053, 3058, 3068, 3072, 3077, 3086, 3090, 3107, 3118, 3120, 3134, 3522
Zero-point energy: 250.5 kcal/mol
Entropy at 298.15 K (vibrations below 60 cm^-1 counted as 60): 526.6 J/(mol K)
Rotational constants (GHz): 0.740, 0.394, 0.303